**Computed bond dissociation enthalpy by substituent (isolated molecules, 298.15 K, ±0.6 kcal/mol)**

substituent	molecule	product	bond dissociation enthalpy (kcal/mol)
methyl	CCNCCc1ccccc1	CC[NH] + [CH2]Cc1ccccc1	83.1
aminomethyl	NCCNCCc1ccccc1	[NH]CCN + [CH2]Cc1ccccc1	83.3
amino	NCNCCc1ccccc1	[NH]CN + [CH2]Cc1ccccc1	83.3
acetyl	CC(=O)CNCCc1ccccc1	CC(=O)C[NH] + [CH2]Cc1ccccc1	83.5
tert-butyl	CC(C)(C)CNCCc1ccccc1	CC(C)(C)C[NH] + [CH2]Cc1ccccc1	83.5
formyl	O=CCNCCc1ccccc1	[NH]CC=O + [CH2]Cc1ccccc1	83.6
isopropyl	CC(C)CNCCc1ccccc1	CC(C)C[NH] + [CH2]Cc1ccccc1	83.7
ethyl	CCCNCCc1ccccc1	CCC[NH] + [CH2]Cc1ccccc1	83.7
methoxycarbonyl	COC(=O)CNCCc1ccccc1	COC(=O)C[NH] + [CH2]Cc1ccccc1	83.9
H	CNCCc1ccccc1	C[NH] + [CH2]Cc1ccccc1	83.9
carboxy	O=C(O)CNCCc1ccccc1	[NH]CC(=O)O + [CH2]Cc1ccccc1	83.9
cyclopropyl	c1ccc(CCNCC2CC2)cc1	[CH2]Cc1ccccc1 + [NH]CC1CC1	84.4
vinyl	C=CCNCCc1ccccc1	C=CC[NH] + [CH2]Cc1ccccc1	84.4
carbamoyl	NC(=O)CNCCc1ccccc1	[NH]CC(N)=O + [CH2]Cc1ccccc1	84.5
hydroxymethyl	OCCNCCc1ccccc1	[NH]CCO + [CH2]Cc1ccccc1	84.5
hydroxy	OCNCCc1ccccc1	[NH]CO + [CH2]Cc1ccccc1	84.8
acetamido	CC(=O)NCNCCc1ccccc1	CC(=O)NC[NH] + [CH2]Cc1ccccc1	84.9
phenyl	c1ccc(CCNCc2ccccc2)cc1	[CH2]Cc1ccccc1 + [NH]Cc1ccccc1	84.9
dimethylamino	CN(C)CNCCc1ccccc1	CN(C)C[NH] + [CH2]Cc1ccccc1	85.0
mercapto	SCNCCc1ccccc1	[NH]CS + [CH2]Cc1ccccc1	85.2
methoxy	COCNCCc1ccccc1	COC[NH] + [CH2]Cc1ccccc1	85.6
ethynyl	C#CCNCCc1ccccc1	C#CC[NH] + [CH2]Cc1ccccc1	85.6
trifluoromethyl	FC(F)(F)CNCCc1ccccc1	[NH]CC(F)(F)F + [CH2]Cc1ccccc1	85.8
benzyl	c1ccc(CCNCCc2ccccc2)cc1	[CH2]Cc1ccccc1 + [NH]CCc1ccccc1	85.8
methylthio	CSCNCCc1ccccc1	CSC[NH] + [CH2]Cc1ccccc1	86.0
methylsulfonyl	CS(=O)(=O)CNCCc1ccccc1	CS(=O)(=O)C[NH] + [CH2]Cc1ccccc1	86.0
cyano	N#CCNCCc1ccccc1	N#CC[NH] + [CH2]Cc1ccccc1	87.3
fluoro	FCNCCc1ccccc1	[NH]CF + [CH2]Cc1ccccc1	87.5
nitro	O=[N+]([O-])CNCCc1ccccc1	[NH]C[N+](=O)[O-] + [CH2]Cc1ccccc1	87.6
acetoxy	CC(=O)OCNCCc1ccccc1	CC(=O)OC[NH] + [CH2]Cc1ccccc1	88.4
chloro	ClCNCCc1ccccc1	[NH]CCl + [CH2]Cc1ccccc1	88.5
bromo	BrCNCCc1ccccc1	[NH]CBr + [CH2]Cc1ccccc1	89.6